Conformers, computed (isolated molecules, atoms numbered as in the SMILES, hydrogens last, ±0.004 eV)

CC(=O)O/N=C\C=C\N(C)C:

conformer  shape                                                                     ΔE (eV)
1          C1-C2-O4-N5 0°; C2-O4-N5-C6 -179°; N5-C6-C7-C8 -180°; C7-C8-N9-C10 -7°    0.000
2          C1-C2-O4-N5 -179°; C2-O4-N5-C6 -179°; N5-C6-C7-C8 -180°; C7-C8-N9-C10 8°  0.062
3          C1-C2-O4-N5 176°; C2-O4-N5-C6 175°; N5-C6-C7-C8 -179°; C7-C8-N9-C10 -7°   0.064

CC(=O)O/N=C/C=C\S:

conformer  shape                                                                       ΔE (eV)
1          C1-C2-O4-N5 -178°; C2-O4-N5-C6 -178°; N5-C6-C7-C8 -1°; C7-C8-S9-H16 0°      0.000
2          C1-C2-O4-N5 0°; C2-O4-N5-C6 -179°; N5-C6-C7-C8 1°; C7-C8-S9-H16 0°          0.068
3          C1-C2-O4-N5 0°; C2-O4-N5-C6 180°; N5-C6-C7-C8 180°; C7-C8-S9-H16 179°       0.096
4          C1-C2-O4-N5 -180°; C2-O4-N5-C6 180°; N5-C6-C7-C8 -179°; C7-C8-S9-H16 -178°  0.103

CC(=O)O/N=C\C=C\S:

conformer  shape                                                                       ΔE (eV)
1          C1-C2-O4-N5 0°; C2-O4-N5-C6 180°; N5-C6-C7-C8 180°; C7-C8-S9-H16 0°         0.000
2          C1-C2-O4-N5 0°; C2-O4-N5-C6 180°; N5-C6-C7-C8 -180°; C7-C8-S9-H16 178°      0.025
3          C1-C2-O4-N5 180°; C2-O4-N5-C6 180°; N5-C6-C7-C8 -180°; C7-C8-S9-H16 0°      0.044
4          C1-C2-O4-N5 -180°; C2-O4-N5-C6 -180°; N5-C6-C7-C8 180°; C7-C8-S9-H16 -179°  0.058
5          C1-C2-O4-N5 -1°; C2-O4-N5-C6 179°; N5-C6-C7-C8 0°; C7-C8-S9-H16 -180°       0.099

CC(=O)O/N=C/C=C/c1ccc(Cl)cc1:

conformer  shape                                                                   ΔE (eV)
1          C1-C2-O4-N5 0°; C2-O4-N5-C6 -180°; N5-C6-C7-C8 -180°; C7-C8-C9-C10 1°   0.000
2          C1-C2-O4-N5 177°; C2-O4-N5-C6 177°; N5-C6-C7-C8 -180°; C7-C8-C9-C10 0°  0.010
3          C1-C2-O4-N5 177°; C2-O4-N5-C6 176°; N5-C6-C7-C8 4°; C7-C8-C9-C10 4°     0.134
4          C1-C2-O4-N5 0°; C2-O4-N5-C6 -179°; N5-C6-C7-C8 5°; C7-C8-C9-C10 -177°   0.140

CC(=O)O/N=C/C=C\c1ccc([N+](=O)[O-])cc1:

conformer  shape                                                                                            ΔE (eV)
1          C1-C2-O4-N5 -178°; C2-O4-N5-C6 -177°; N5-C6-C7-C8 176°; C7-C8-C9-C10 137°; C11-C12-N13-O14 180°  0.000
2          C1-C2-O4-N5 177°; C2-O4-N5-C6 177°; N5-C6-C7-C8 175°; C7-C8-C9-C10 139°; C11-C12-N13-O14 0°      0.000
3          C1-C2-O4-N5 -1°; C2-O4-N5-C6 180°; N5-C6-C7-C8 175°; C7-C8-C9-C10 141°; C11-C12-N13-O14 0°       0.001
4          C1-C2-O4-N5 0°; C2-O4-N5-C6 -179°; N5-C6-C7-C8 180°; C7-C8-C9-C10 90°; C11-C12-N13-O14 0°        0.072

CC(=O)O/N=C\C=C/c1ccc([N+](=O)[O-])cc1:

conformer  shape                                                                                        ΔE (eV)
1          C1-C2-O4-N5 0°; C2-O4-N5-C6 178°; N5-C6-C7-C8 171°; C7-C8-C9-C10 141°; C11-C12-N13-O14 179°  0.000
2          C1-C2-O4-N5 177°; C2-O4-N5-C6 179°; N5-C6-C7-C8 -170°; C7-C8-C9-C10 39°; C11-C12-N13-O14 0°  0.035
3          C1-C2-O4-N5 175°; C2-O4-N5-C6 176°; N5-C6-C7-C8 -169°; C7-C8-C9-C10 39°; C11-C12-N13-O14 1°  0.038